Molecules relaxed and distorted, computed positions (Å). Atoms in the order of the SMILES, hydrogens last

N#C/C(O)=C/C(=O)CS

0.13 eV higher:
| atom | x (Å) | y (Å) | z (Å) |
| --- | --- | --- | --- |
| N1 | 2.42 | 2.81 | -1.73 |
| C2 | 1.87 | 1.82 | -1.54 |
| C3 | 1.14 | 0.63 | -1.22 |
| O4 | 1.23 | -0.31 | -2.15 |
| C5 | 0.50 | 0.49 | -0.03 |
| C6 | -0.20 | -0.72 | 0.28 |
| O7 | -0.22 | -1.69 | -0.49 |
| C8 | -0.91 | -0.86 | 1.61 |
| S9 | -2.44 | 0.20 | 1.54 |
| H10 | 0.70 | -1.07 | -1.76 |
| H11 | 0.49 | 1.36 | 0.64 |
| H12 | -0.32 | -0.44 | 2.41 |
| H13 | -1.20 | -1.85 | 1.82 |
| H14 | -3.00 | -0.42 | 0.54 |

Relaxed:
| atom | x (Å) | y (Å) | z (Å) |
| --- | --- | --- | --- |
| N1 | 2.42 | 2.82 | -1.76 |
| C2 | 1.86 | 1.84 | -1.52 |
| C3 | 1.16 | 0.62 | -1.19 |
| O4 | 1.23 | -0.32 | -2.12 |
| C5 | 0.49 | 0.51 | -0.02 |
| C6 | -0.20 | -0.73 | 0.29 |
| O7 | -0.22 | -1.68 | -0.49 |
| C8 | -0.94 | -0.82 | 1.60 |
| S9 | -2.43 | 0.22 | 1.55 |
| H10 | 0.71 | -1.08 | -1.77 |
| H11 | 0.47 | 1.34 | 0.67 |
| H12 | -0.34 | -0.43 | 2.41 |
| H13 | -1.20 | -1.86 | 1.80 |
| H14 | -3.01 | -0.43 | 0.54 |

CN(C)/C=C\COO

Relaxed:
| atom | x (Å) | y (Å) | z (Å) |
| --- | --- | --- | --- |
| C1 | -0.75 | -1.51 | 1.44 |
| N2 | -0.46 | -0.40 | 0.53 |
| C3 | -1.70 | 0.24 | 0.09 |
| C4 | 0.34 | -0.86 | -0.56 |
| C5 | 1.17 | -0.11 | -1.29 |
| C6 | 1.50 | 1.35 | -1.19 |
| O7 | 0.78 | 2.10 | -0.24 |
| O8 | 1.23 | 1.67 | 1.07 |
| H9 | 0.17 | -1.94 | 1.80 |
| H10 | -1.32 | -1.13 | 2.29 |
| H11 | -1.34 | -2.29 | 0.95 |
| H12 | -1.46 | 1.08 | -0.55 |
| H13 | -2.34 | -0.46 | -0.46 |
| H14 | -2.24 | 0.60 | 0.96 |
| H15 | 0.26 | -1.92 | -0.79 |
| H16 | 1.70 | -0.63 | -2.08 |
| H17 | 1.27 | 1.84 | -2.14 |
| H18 | 2.57 | 1.46 | -1.00 |
| H19 | 0.63 | 0.90 | 1.18 |

1.09 eV higher:
| atom | x (Å) | y (Å) | z (Å) |
| --- | --- | --- | --- |
| C1 | -0.78 | -1.56 | 1.47 |
| N2 | -0.47 | -0.48 | 0.59 |
| C3 | -1.71 | 0.24 | 0.05 |
| C4 | 0.31 | -0.92 | -0.58 |
| C5 | 1.20 | -0.20 | -1.35 |
| C6 | 1.50 | 1.30 | -1.17 |
| O7 | 0.79 | 2.18 | -0.19 |
| O8 | 1.17 | 1.65 | 1.06 |
| H9 | 0.16 | -1.94 | 1.78 |
| H10 | -1.39 | -1.17 | 2.29 |
| H11 | -1.31 | -2.24 | 0.91 |
| H12 | -1.41 | 1.08 | -0.50 |
| H13 | -2.39 | -0.46 | -0.46 |
| H14 | -2.17 | 0.56 | 0.97 |
| H15 | 0.25 | -1.94 | -0.77 |
| H16 | 1.74 | -0.61 | -2.09 |
| H17 | 1.35 | 1.86 | -2.14 |
| H18 | 2.61 | 1.48 | -1.05 |
| H19 | 0.57 | 0.89 | 1.16 |

CN(C)C(c1ccccc1)c1ccccc1

Relaxed:
| atom | x (Å) | y (Å) | z (Å) |
| --- | --- | --- | --- |
| C1 | -0.28 | 2.14 | -1.95 |
| N2 | 0.00 | 0.73 | -1.73 |
| C3 | 1.01 | 0.30 | -2.69 |
| C4 | 0.46 | 0.51 | -0.36 |
| C5 | 0.83 | -0.94 | -0.12 |
| C6 | 2.03 | -1.25 | 0.52 |
| C7 | 2.36 | -2.58 | 0.79 |
| C8 | 1.50 | -3.60 | 0.42 |
| C9 | 0.30 | -3.29 | -0.23 |
| C10 | -0.03 | -1.97 | -0.49 |
| C11 | -0.60 | 0.92 | 0.66 |
| C12 | -1.95 | 0.68 | 0.44 |
| C13 | -2.89 | 1.01 | 1.40 |
| C14 | -2.49 | 1.58 | 2.61 |
| C15 | -1.14 | 1.83 | 2.83 |
| C16 | -0.20 | 1.50 | 1.86 |
| H17 | -1.05 | 2.50 | -1.27 |
| H18 | 0.62 | 2.76 | -1.81 |
| H19 | -0.63 | 2.28 | -2.98 |
| H20 | 1.20 | -0.76 | -2.59 |
| H21 | 1.96 | 0.84 | -2.55 |
| H22 | 0.64 | 0.49 | -3.69 |
| H23 | 1.36 | 1.12 | -0.16 |
| H24 | 2.70 | -0.46 | 0.81 |
| H25 | 3.29 | -2.81 | 1.29 |
| H26 | 1.75 | -4.63 | 0.62 |
| H27 | -0.37 | -4.08 | -0.52 |
| H28 | -0.96 | -1.73 | -0.99 |
| H29 | -2.26 | 0.25 | -0.51 |
| H30 | -3.94 | 0.82 | 1.22 |
| H31 | -3.23 | 1.84 | 3.36 |
| H32 | -0.82 | 2.28 | 3.76 |
| H33 | 0.85 | 1.70 | 2.04 |

0.59 eV higher:
| atom | x (Å) | y (Å) | z (Å) |
| --- | --- | --- | --- |
| C1 | -0.30 | 2.19 | -1.93 |
| N2 | -0.02 | 0.69 | -1.74 |
| C3 | 1.01 | 0.28 | -2.68 |
| C4 | 0.47 | 0.51 | -0.36 |
| C5 | 0.85 | -0.93 | -0.11 |
| C6 | 1.99 | -1.23 | 0.54 |
| C7 | 2.38 | -2.58 | 0.78 |
| C8 | 1.51 | -3.62 | 0.40 |
| C9 | 0.27 | -3.32 | -0.27 |
| C10 | -0.04 | -1.99 | -0.47 |
| C11 | -0.58 | 0.92 | 0.67 |
| C12 | -1.97 | 0.68 | 0.43 |
| C13 | -2.90 | 1.03 | 1.41 |
| C14 | -2.50 | 1.58 | 2.61 |
| C15 | -1.17 | 1.81 | 2.86 |
| C16 | -0.20 | 1.52 | 1.86 |
| H17 | -1.02 | 2.48 | -1.27 |
| H18 | 0.63 | 2.74 | -1.82 |
| H19 | -0.64 | 2.29 | -3.01 |
| H20 | 1.20 | -0.79 | -2.56 |
| H21 | 1.95 | 0.84 | -2.56 |
| H22 | 0.68 | 0.50 | -3.69 |
| H23 | 1.34 | 1.10 | -0.16 |
| H24 | 2.67 | -0.47 | 0.81 |
| H25 | 3.28 | -2.82 | 1.28 |
| H26 | 1.77 | -4.65 | 0.61 |
| H27 | -0.37 | -4.09 | -0.51 |
| H28 | -0.97 | -1.71 | -0.97 |
| H29 | -2.27 | 0.22 | -0.51 |
| H30 | -3.97 | 0.85 | 1.22 |
| H31 | -3.20 | 1.81 | 3.38 |
| H32 | -0.81 | 2.29 | 3.77 |
| H33 | 0.83 | 1.69 | 2.04 |